Calculated proton affinities (isolated molecules, 298.15 K, machine-learned potential, ±2 kJ/mol)

CN(C)C(O)C(=O)OCBr:

ion formed	atom	proton affinity (kJ/mol)
C[NH+](C)C(O)C(=O)OCBr	N	932.2
CN(C)C(O)C(=[OH+])OCBr	O	828.1

CCC1CNC1=O:

ion formed	atom	proton affinity (kJ/mol)
CCC1CNC1=[OH+]	O	873.2

CS(=O)(=O)COc1cccc(Br)c1:

ion formed	atom	proton affinity (kJ/mol)
CS(=O)(=[OH+])COc1cccc(Br)c1	O	801.2
CS(=O)(=O)C[OH+]c1cccc(Br)c1	O	769.7

CS(=O)C(O)C=C[N+](=O)[O-]:

ion formed	atom	proton affinity (kJ/mol)
CS(=[OH+])C(O)C=C[N+](=O)[O-]	O	865.5